**Bond dissociation enthalpy by substituent, computed (isolated molecules, 298.15 K, machine-learned potential, ±1.7 kJ/mol)**

substituent: molecule; product; bond dissociation enthalpy (kJ/mol)
4-cyanophenyl: N#Cc1ccc(C2CN2)cc1; N#Cc1ccc([C]2CN2)cc1 + [H]; 401.0
4-(trifluoromethyl)phenyl: FC(F)(F)c1ccc(C2CN2)cc1; FC(F)(F)c1ccc([C]2CN2)cc1 + [H]; 404.4
4-methylphenyl: Cc1ccc(C2CN2)cc1; Cc1ccc([C]2CN2)cc1 + [H]; 405.2
2-furyl: c1coc(C2CN2)c1; c1coc([C]2CN2)c1 + [H]; 406.1
4-fluorophenyl: Fc1ccc(C2CN2)cc1; Fc1ccc([C]2CN2)cc1 + [H]; 407.6
chloromethyl: ClCC1CN1; ClC[C]1CN1 + [H]; 425.0
chloro: ClC1CN1; Cl[C]1CN1 + [H]; 430.3
hydroxy: OC1CN1; O[C]1CN1 + [H]; 430.4